## Computed isomers (isolated molecules, 298.15 K, ±0.009 eV)

### C3H10N2OSi

isomer             relative enthalpy (eV)
NCC/C([SiH3])=N/O  0.029
NCC/C([SiH3])=N\O  0.000

### C11H13NO3

isomer                             relative enthalpy (eV)
CCO[C@@]1(C#N)c2cc(C)oc2[C@@H]1OC  0.003
CCO[C@@]1(C#N)c2cc(C)oc2[C@H]1OC   0.000